**Reaction enthalpies from bond strengths, computed (isolated molecules, 298.15 K, bond dissociation enthalpies in kJ/mol, machine-learned potential, ±2 kJ/mol)**

CCOC(=O)NCC(=O)O + C -> CCOC(=O)NCC(C)=O + O; broken C-O in CCOC(=O)NCC(=O)O 459.6, C-H in C 438.0; formed C-C in CCOC(=O)NCC(C)=O 361.9, O-H in O 496.4; ΔH 897.6 - 858.3 = 39.3 kJ/mol